**Reaction energies (calculated, gas phase, 298.15 K, from a machine-learned potential, ±4 kJ/mol)**

reaction	type	heat of reaction (kJ/mol)	Gibbs energy of reaction (kJ/mol)
CSCNC(=O)c1cc(C(C)=O)ccc1[N+](=O)[O-] + water, O = CSCNC(=O)c1cccc(C(C)=O)c1 + nitric acid, O[N+](=O)[O-]	reverse of the nitration of the aromatic ring with nitric acid	101	95
CSC(Cl)NC(=O)c1cccc(C(C)=O)c1 + hydrogen chloride, Cl = CSCNC(=O)c1cccc(C(C)=O)c1 + chlorine, ClCl	reverse of the chlorination of a saturated carbon	115	113
CC(C)c1cccc(C(=O)NCS(C)=O)c1 + water, O = CSCNC(=O)c1cccc(C(C)C)c1 + hydrogen peroxide, OO	reverse of the oxidation of the sulfur atom with hydrogen peroxide	224	216
CSC(Cl)NC(=O)c1cccc(C(C)C)c1 + hydrogen chloride, Cl = CSCNC(=O)c1cccc(C(C)C)c1 + chlorine, ClCl	reverse of the chlorination of a saturated carbon	117	115
CSCNC=O + Cc1cccc(C(N)=O)c1 = CSCNC(=O)c1cccc(C(N)=O)c1 + methane, C	reverse of the exchange of groups with methane	-36	-21
CSCN + NC(=O)c1cccc(C(=O)O)c1 = CSCNC(=O)c1cccc(C(N)=O)c1 + water, O	reverse of the hydrolysis of the C(=O)-N bond	-21	-13
CSC(Cl)NC(=O)c1cccc(C2CC2)c1 + hydrogen chloride, Cl = CSCNC(=O)c1cccc(C2CC2)c1 + chlorine, ClCl	reverse of the chlorination of a saturated carbon	116	114
CSCNC(=O)c1cc(C2CC2)cc([N+](=O)[O-])c1 + water, O = CSCNC(=O)c1cccc(C2CC2)c1 + nitric acid, O[N+](=O)[O-]	reverse of the nitration of the aromatic ring with nitric acid	127	120
CSCN + NCc1cccc(C(=O)O)c1 = CSCNC(=O)c1cccc(CN)c1 + water, O	reverse of the hydrolysis of the C(=O)-N bond	-21	-13
CSC(Cl)NC(=O)c1cccc(CN)c1 + hydrogen chloride, Cl = CSCNC(=O)c1cccc(CN)c1 + chlorine, ClCl	reverse of the chlorination of a saturated carbon	115	113
CSCNC=O + Cc1cccc(CO)c1 = CSCNC(=O)c1cccc(CO)c1 + methane, C	reverse of the exchange of groups with methane	-37	-22
CSCNC(=O)c1cccc(C(O)Cl)c1 + hydrogen chloride, Cl = CSCNC(=O)c1cccc(CO)c1 + chlorine, ClCl	reverse of the chlorination of a saturated carbon	137	132
CSCNC(=O)c1cccc(N(C)C)c1Cl + hydrogen chloride, Cl = CSCNC(=O)c1cccc(N(C)C)c1 + chlorine, ClCl	reverse of the chlorination of the aromatic ring	101	95
CSCNC(=O)c1cccc(N(C)C)c1[N+](=O)[O-] + water, O = CSCNC(=O)c1cccc(N(C)C)c1 + nitric acid, O[N+](=O)[O-]	reverse of the nitration of the aromatic ring with nitric acid	92	85
CSCNC(=O)c1cc(NC(C)=O)cc([N+](=O)[O-])c1 + water, O = CSCNC(=O)c1cccc(NC(C)=O)c1 + nitric acid, O[N+](=O)[O-]	reverse of the nitration of the aromatic ring with nitric acid	123	117
CSCNC(=O)c1cccc(NC(C)=O)c1Cl + hydrogen chloride, Cl = CSCNC(=O)c1cccc(NC(C)=O)c1 + chlorine, ClCl	reverse of the chlorination of the aromatic ring	112	108
CSC(Cl)NC(=O)c1cccc(O)c1 + hydrogen chloride, Cl = CSCNC(=O)c1cccc(O)c1 + chlorine, ClCl	reverse of the chlorination of a saturated carbon	117	114
O=C(NCSCCl)c1cccc(O)c1 + hydrogen chloride, Cl = CSCNC(=O)c1cccc(O)c1 + chlorine, ClCl	reverse of the chlorination of a saturated carbon	107	103
CSCNC(=O)c1cccc(S(C)(=O)=O)c1[N+](=O)[O-] + water, O = CSCNC(=O)c1cccc(S(C)(=O)=O)c1 + nitric acid, O[N+](=O)[O-]	reverse of the nitration of the aromatic ring with nitric acid	82	75
CSCNC(=O)c1cc([N+](=O)[O-])cc(S(C)(=O)=O)c1 + water, O = CSCNC(=O)c1cccc(S(C)(=O)=O)c1 + nitric acid, O[N+](=O)[O-]	reverse of the nitration of the aromatic ring with nitric acid	113	106
CSCNC(=O)c1cccc(S)c1Cl + hydrogen chloride, Cl = CSCNC(=O)c1cccc(S)c1 + chlorine, ClCl	reverse of the chlorination of the aromatic ring	110	108
CSC(Cl)NC(=O)c1cccc(S)c1 + hydrogen chloride, Cl = CSCNC(=O)c1cccc(S)c1 + chlorine, ClCl	reverse of the chlorination of a saturated carbon	117	114
CSCNC=O + Cc1cccc([N+](=O)[O-])c1 = CSCNC(=O)c1cccc([N+](=O)[O-])c1 + methane, C	reverse of the exchange of groups with methane	-32	-17
CSCNC(=O)c1cc([N+](=O)[O-])ccc1[N+](=O)[O-] + water, O = CSCNC(=O)c1cccc([N+](=O)[O-])c1 + nitric acid, O[N+](=O)[O-]	reverse of the nitration of the aromatic ring with nitric acid	95	89